Vibrations, computed (isolated molecules, harmonic)

CN[C@@H]1[C@@H]2CC[C@H]2[C@@H](C)[C@H]1C(F)F, C10H17F2N:

Harmonic vibrations (cm^-1): 41, 96, 114, 161, 164, 170, 204, 229, 244, 254, 294, 332, 342, 370, 457, 513, 539, 608, 667, 702, 720, 761, 817, 849, 864, 895, 918, 937, 980, 1001, 1022, 1035, 1046, 1070, 1087, 1105, 1114, 1136, 1164, 1170, 1179, 1180, 1196, 1218, 1228, 1240, 1251, 1278, 1292, 1311, 1320, 1348, 1380, 1382, 1400, 1413, 1414, 1423, 1442, 1460, 1488, 1489, 1503, 1504, 1507, 1510, 1527, 2979, 2991, 3026, 3038, 3044, 3046, 3061, 3065, 3070, 3087, 3091, 3110, 3126, 3130, 3131, 3139, 3515
Zero-point energy: 165.4 kcal/mol
Entropy at 298.15 K (vibrations below 60 cm^-1 counted as 60): 459.9 J/(mol K)
Rotational constants (GHz): 0.988, 0.728, 0.487

CN[C@@H]1[C@@H]2CC[C@H]2[C@H](C)[C@@H]1C(F)F, C10H17F2N:

Harmonic vibrations (cm^-1): 49, 122, 140, 162, 171, 190, 198, 240, 250, 263, 273, 333, 339, 383, 467, 474, 534, 566, 662, 696, 742, 754, 791, 820, 847, 901, 919, 936, 988, 996, 1006, 1050, 1059, 1077, 1080, 1100, 1122, 1155, 1156, 1169, 1179, 1187, 1195, 1216, 1231, 1238, 1250, 1267, 1290, 1300, 1319, 1342, 1361, 1369, 1395, 1407, 1416, 1422, 1437, 1460, 1487, 1498, 1504, 1506, 1508, 1514, 1529, 2993, 2993, 3003, 3028, 3048, 3050, 3062, 3064, 3074, 3074, 3118, 3122, 3125, 3134, 3135, 3144, 3524
Zero-point energy: 165.4 kcal/mol
Entropy at 298.15 K (vibrations below 60 cm^-1 counted as 60): 455.4 J/(mol K)
Rotational constants (GHz): 1.056, 0.718, 0.498